Electron affinities of radicals, computed (gas phase, 298.15 K, from a machine-learned potential, ±2 kJ/mol)

radical: anion, electron affinity (kJ/mol)
[CH2]S(=O)(=O)Oc1ccc(Br)cc1: [CH2-]S(=O)(=O)Oc1ccc(Br)cc1, 281.4
COc1ccc2cc(C([NH])=O)oc2c1: COc1ccc2cc(C([NH-])=O)oc2c1, 303.9